Calculated geometry (isolated molecules, Å, at the energy minimum)

14
C4H8ClF
H 1.0721 -1.1312 1.5164
C 0.7456 -1.1234 0.4769
H -1.0798 1.7853 0.6844
H -0.3841 0.8575 2.0127
C -0.7557 0.7921 0.9910
F 1.8137 -1.5508 -0.3031
H 1.2080 0.9099 0.1327
H -0.0673 -1.8364 0.3432
Cl -1.5501 -0.6612 -1.7369
H -1.6274 0.1393 0.9831
H 0.6994 -0.0888 -2.0418
C 0.3255 0.2669 0.0568
H -0.3174 1.3283 -1.7099
C -0.0826 0.3124 -1.4057
SMILES: C[C@@H](CF)CCl